# Conformers, computed (isolated molecules, atoms numbered as in the SMILES, hydrogens last, ±0.4 kJ/mol)

## CC(=O)c1cncc(N(C)C)c1

conformer,shape,relative energy (kJ/mol)
1,C1-C2-C4-C5 2°; C7-C8-N9-C10 164°,0.00
2,C1-C2-C4-C5 -178°; C7-C8-N9-C10 -18°,6.24

## CC(C)[C@H](CCl)N=O

conformer,shape,relative energy (kJ/mol)
1,C1-C2-C4-C5 179°; C2-C4-C5-Cl6 179°; C2-C4-N7-O8 -113°,0.00
2,C1-C2-C4-C5 61°; C2-C4-C5-Cl6 63°; C2-C4-N7-O8 122°,1.27
3,C1-C2-C4-C5 -75°; C2-C4-C5-Cl6 171°; C2-C4-N7-O8 -104°,2.20
4,C1-C2-C4-C5 62°; C2-C4-C5-Cl6 165°; C2-C4-N7-O8 113°,3.74
5,C1-C2-C4-C5 -179°; C2-C4-C5-Cl6 93°; C2-C4-N7-O8 -110°,7.05

## O=C(c1ccncn1)[C@]1(CO)[C@H](S)[C@H]1NS(=O)(=O)[C@H]1CCO1

conformer,shape,relative energy (kJ/mol)
1,O1-C2-C3-C4 20°; O1-C2-C9-C10 -121°; C2-C9-C10-O11 44°; C9-C10-O11-H28 69°; C9-C12-S13-H30 70°; hydrogen bond O11-H···O17 1.94 Å,0.00
2,O1-C2-C3-C4 8°; O1-C2-C9-C10 -112°; C2-C9-C10-O11 48°; C9-C10-O11-H28 94°; C9-C12-S13-H30 -131°; hydrogen bond O11-H···O22 1.86 Å,10.65
3,O1-C2-C3-C4 -9°; O1-C2-C9-C10 -110°; C2-C9-C10-O11 -102°; C9-C10-O11-H28 51°; C9-C12-S13-H30 -131°; hydrogen bond O11-H···N8 2.01 Å,12.24
4,O1-C2-C3-C4 1°; O1-C2-C9-C10 -107°; C2-C9-C10-O11 -169°; C9-C10-O11-H28 83°; C9-C12-S13-H30 77°; hydrogen bond N15-H···O11 2.15 Å,15.45
5,O1-C2-C3-C4 -11°; O1-C2-C9-C10 -94°; C2-C9-C10-O11 -52°; C9-C10-O11-H28 -33°; C9-C12-S13-H30 -139°; hydrogen bond O11-H···N8 2.02 Å,15.65

## O=C(c1ccncn1)[C@]1(CO)[C@@H](NS(=O)(=O)[C@H]2CCO2)[C@H]1S

conformer,shape,relative energy (kJ/mol)
1,O1-C2-C3-C4 -34°; O1-C2-C9-C10 -179°; C2-C9-C10-O11 79°; C9-C10-O11-H28 -73°; C9-C12-N13-S14 -98°; hydrogen bond O11-H···N8 1.99 Å,0.00
2,O1-C2-C3-C4 29°; O1-C2-C9-C10 -173°; C2-C9-C10-O11 -83°; C9-C10-O11-H28 70°; C9-C12-N13-S14 161°; hydrogen bond O11-H···N8 1.95 Å; hydrogen bond N13-H···O11 2.07 Å,2.11
3,O1-C2-C3-C4 -32°; O1-C2-C9-C10 176°; C2-C9-C10-O11 82°; C9-C10-O11-H28 -70°; C9-C12-N13-S14 -78°; hydrogen bond O11-H···N8 1.97 Å,4.52
4,O1-C2-C3-C4 -26°; O1-C2-C9-C10 131°; C2-C9-C10-O11 -39°; C9-C10-O11-H28 -77°; C9-C12-N13-S14 -87°; hydrogen bond O11-H···O16 1.96 Å,6.52
5,O1-C2-C3-C4 -32°; O1-C2-C9-C10 177°; C2-C9-C10-O11 81°; C9-C10-O11-H28 -71°; C9-C12-N13-S14 -72°; hydrogen bond O11-H···N8 1.97 Å,10.53